Tautomeric equilibria (computed, gas phase, 298.15 K, ±2 kJ/mol)

tautomer A,tautomer B,ΔH (A to B) (kJ/mol),ΔG (A to B) (kJ/mol)
CS(=O)(=O)c1cccc(C(O)=CCl)c1,CS(=O)(=O)c1cccc(C(=O)CCl)c1,-25,-25
C[Si](C)(C)NC(O)=NN,C[Si](C)(C)NC(=O)NN,-46,-45
C[Si](C)(C)N=C(O)NN,C[Si](C)(C)NC(=O)NN,-76,-76
C=C(O)N=Cc1ccc([N+](=O)[O-])cc1,CC(=O)N=Cc1ccc([N+](=O)[O-])cc1,-57,-60